Cube of single atoms of C, Cl and Mg, C7Cl6Mg6, computed:

Start (Å):
C -0.08 -0.02 -0.09
Cl 1.91 -0.01 -0.01
Mg 3.82 -0.03 0.02
C 3.96 1.59 -0.05
Cl 3.83 3.48 -0.03
Mg 2.49 3.93 -0.03
C 0.64 3.92 -0.09
Cl 0.05 2.51 -0.02
Mg -0.02 0.01 2.92
C 2.75 0.01 3.90
Cl 3.93 0.62 3.83
Mg 3.82 2.43 3.94
C 3.45 3.92 3.93
Cl 1.74 3.85 3.88
Mg 0.04 3.74 3.95
C -0.02 1.86 3.99
Cl 3.95 -0.07 2.03
Mg 3.99 3.97 1.96
C -0.00 3.80 2.01

Relaxed: C7Cl6Mg6
Energy released: 68.5 eV, ±2%

Relaxed positions (Å):
C 1.12 0.37 0.04
Cl 2.11 -0.73 -1.16
Mg 3.32 0.97 0.01
C 3.29 3.13 -0.18
Cl 4.94 2.62 -0.75
Mg 1.19 2.67 -0.46
C 0.61 4.17 0.85
Cl -0.38 0.86 -0.89
Mg 1.23 -0.21 2.07
C 0.78 0.77 3.81
Cl 4.17 0.29 5.79
Mg 2.99 1.60 4.45
C 3.24 3.58 3.56
Cl 2.94 4.84 4.92
Mg 0.96 3.86 3.92
C 0.66 1.86 4.39
Cl 3.66 -0.03 2.09
Mg 2.85 4.29 1.58
C 0.58 4.61 2.02

---

Heart of single atoms of Ca, Ca20:

Start (Å):
Ca -0.08 2.24 0.08
Ca 0.88 4.12 0.07
Ca 2.71 4.89 0.03
Ca 4.69 4.92 0.03
Ca 6.34 3.59 0.06
Ca 6.92 1.67 0.03
Ca 6.19 -0.41 0.01
Ca 4.82 -1.96 -0.03
Ca 3.39 -3.34 -0.04
Ca 1.83 -4.79 0.07
Ca 0.47 -6.35 0.05
Ca -1.83 -4.73 -0.01
Ca -3.35 -3.36 -0.08
Ca -4.92 -1.94 -0.06
Ca -6.22 -0.29 -0.06
Ca -6.80 1.54 0.04
Ca -6.27 3.44 -0.01
Ca -4.76 4.85 0.01
Ca -2.79 5.03 -0.05
Ca -0.97 3.86 0.10

Relaxed: Ca20
Energy released: 88.7 eV, ±2%

Relaxed positions (Å):
Ca 0.81 2.65 -1.60
Ca -0.07 5.22 1.12
Ca 3.19 3.11 1.31
Ca 2.78 5.82 -1.46
Ca 6.19 5.09 0.08
Ca 4.61 2.36 -1.98
Ca 2.41 -0.51 -0.12
Ca -0.24 1.49 1.85
Ca -0.37 -2.30 2.08
Ca -0.72 -6.25 1.53
Ca 1.56 -7.65 -1.06
Ca -1.94 -6.78 -1.93
Ca 0.54 -3.92 -1.16
Ca -3.18 -3.67 0.09
Ca -1.29 -0.56 -1.10
Ca -3.62 -0.14 1.83
Ca -3.06 3.66 3.12
Ca -3.50 6.51 0.54
Ca -1.07 5.89 -2.38
Ca -2.81 2.96 -0.51

---

Spiral of single atoms of C, C29:

Start (Å):
C -0.25 0.59 -0.01
C -1.07 0.01 -0.01
C -0.93 -1.15 0.07
C 0.08 -1.80 -0.01
C 1.17 -1.41 0.13
C 1.98 -0.62 0.03
C 2.27 0.40 0.10
C 1.93 1.49 -0.02
C 0.99 2.33 0.02
C -0.09 2.65 -0.03
C -1.05 2.61 -0.05
C -2.13 2.08 0.00
C -2.83 1.33 0.04
C -3.14 0.16 -0.00
C -3.27 -0.99 0.09
C -2.80 -1.94 0.10
C -2.32 -2.90 0.06
C -1.18 -3.44 -0.06
C -0.19 -3.85 -0.00
C 0.91 -3.83 -0.06
C 2.09 -3.52 -0.03
C 2.97 -2.77 0.04
C 3.56 -2.09 0.04
C 4.17 -0.91 -0.09
C 4.29 0.22 0.01
C 4.19 1.32 -0.05
C 3.96 2.46 0.06
C 3.24 3.37 -0.02
C 2.43 4.16 -0.07

Relaxed: C29
Energy released: 1567 kcal/mol, ±2%

---

Star of single atoms of O and Si, Si10O11:

Start (Å):
O 0.05 6.17 0.07
Si -0.60 4.51 0.03
O -1.19 2.79 0.00
Si -1.71 1.06 0.05
O -2.22 -0.53 -0.01
Si -2.82 -2.32 0.08
O -3.37 -3.99 0.02
Si -1.71 -3.69 -0.02
O -0.13 -2.50 0.07
Si 1.28 -1.52 0.12
O 2.61 -0.43 -0.09
Si 4.21 0.67 -0.01
O 5.68 1.65 0.11
Si 2.60 1.96 0.05
O 0.97 1.99 -0.09
Si -2.76 1.90 0.01
O -4.53 1.88 -0.05
Si -4.10 0.74 -0.01
O 1.67 -3.44 0.05
Si 3.00 -4.69 0.03
O 2.75 -2.31 0.06

Relaxed: Si10O11
Energy released: 1552 kcal/mol, ±2%

---

Table of single atoms of F and Li, Li8F14:

Start (Å):
Li -3.80 -2.62 -0.03
Li -2.07 -2.60 0.10
Li -0.20 -2.58 -0.00
Li 1.66 -2.70 -0.03
F 3.44 -2.61 0.02
F 3.79 -1.16 -0.05
F 3.77 0.65 -0.01
F 3.79 2.54 0.09
Li 1.94 2.49 -0.01
F 0.09 2.47 -0.06
F -1.64 2.57 -0.07
F -3.52 2.60 -0.01
Li -3.77 1.17 0.02
F -3.69 -0.65 -0.03
F -3.91 -2.49 -1.88
F -3.81 -2.41 -3.76
Li -3.81 2.55 -2.01
Li -3.83 2.58 -3.76
F 3.79 -2.54 -1.84
F 3.81 -2.53 -3.74
F 3.78 2.56 -1.85
F 3.74 2.50 -3.85

Relaxed: Li8F12 and F2
Energy released: 910 kcal/mol, ±2%

Heated to 2200 K, 1.5 ps at each temperature: Li6F6, Li2F2 and 3 F2

---

Table of single atoms of H and N, H6N16:

Start (Å):
H (-2.18, -1.41, 0.05); N (-1.12, -1.37, 0.11); H (-0.06, -1.51, 0.05); N (0.90, -1.38, 0.00); N (1.95, -1.36, 0.02); N (2.16, -0.61, -0.01); H (2.25, 0.46, -0.07); N (2.16, 1.39, 0.03); H (1.15, 1.44, -0.03); N (0.04, 1.45, -0.12); N (-0.94, 1.51, 0.01); N (-1.94, 1.45, -0.00); N (-2.08, 0.61, 0.07); N (-2.11, -0.49, 0.06); H (-2.17, -1.48, -1.05); N (-2.15, -1.31, -2.23); N (-2.14, 1.48, -1.06); N (-2.06, 1.46, -2.11); N (2.13, -1.39, -1.01); N (2.27, -1.40, -2.03); H (2.16, 1.36, -1.11); N (1.97, 1.44, -2.02)

Relaxed: H2N6, H3N (ammonia), N3, HN, 2 N2 and N
Energy released: 119.7 eV, ±2%

Relaxed positions (Å):
H -2.54 -2.40 1.73
N -2.29 -1.48 1.41
H -1.45 -1.07 1.80
N 1.07 -1.47 1.84
N 1.87 -2.02 1.09
N 2.09 -0.60 1.28
H 2.96 1.62 0.54
N 2.73 2.61 0.52
H 2.62 2.86 -0.46
N 0.05 2.01 -0.99
N -0.47 1.19 -0.42
N -0.99 0.32 0.30
N -1.88 -0.46 -0.54
N -2.47 -1.36 0.08
H -3.23 -1.72 -2.23
N -3.36 -2.03 -3.21
N -2.11 1.05 -3.97
N -1.09 0.69 -3.81
N 1.26 -1.13 -1.93
N 1.55 -1.36 -2.96
H 3.55 3.10 0.85
N 2.30 2.02 -3.38